Reaction thermochemistry (calculated, gas phase, 298.15 K, ±0.6 kcal/mol):

reaction	type	heat of reaction (kcal/mol)	ΔG (kcal/mol)
CC(=O)CCC(N)=O + methane, C -> acetamide, CC(N)=O + 2-butanone, CCC(C)=O	exchange of groups with methane	4.5	0.4
CC(=O)CCC(N)=O + water, O -> CC(=O)CCC(=O)O + ammonia, N	hydrolysis of the C(=O)-N bond	1.0	1.0
CC(=O)CCC(N)=O + water, O -> CC(O)(O)CCC(N)=O	hydration of the carbonyl group	-6.7	5.6
CC(=O)CCC(N)=O + hydroxylamine, NO -> CC(CCC(N)=O)=NO + water, O	oxime formation	-9.4	-7.7
CC(=O)Oc1ncc[nH]1 + chlorine, ClCl -> O=C(CCl)Oc1ncc[nH]1 + hydrogen chloride, Cl	chlorination of a saturated carbon	-22.1	-21.3
CC(=O)Oc1ncc[nH]1 + water, O -> acetic acid, CC(=O)O + Oc1ncc[nH]1	hydrolysis of the C(=O)-O bond	-3.8	-5.1
CC(=O)Oc1ncc[nH]1 + nitric acid, O[N+](=O)[O-] -> CC(=O)Oc1nc([N+](=O)[O-])c[nH]1 + water, O	nitration of the aromatic ring with nitric acid	-27.8	-26.4
CC(=O)Oc1ncc[nH]1 + chlorine, ClCl -> CC(=O)Oc1nc(Cl)c[nH]1 + hydrogen chloride, Cl	chlorination of the aromatic ring	-27.3	-26.8
COCNC(=O)C(N)CN + water, O -> COCN + NCC(N)C(=O)O	hydrolysis of the C(=O)-N bond	6.4	4.8
COCNC(=O)C(N)CN + chlorine, ClCl -> NCC(N)C(=O)NCOCCl + hydrogen chloride, Cl	chlorination of a saturated carbon	-28.9	-28.9
COCNC(=O)C(N)CN + methane, C -> COCNC(C)=O + NCCN	exchange of groups with methane	9.5	5.7
COCNC(=O)C(N)CN + methane, C -> methylamine, CN + COCNC(=O)C(C)N	exchange of groups with methane	7.4	4.7